**Heats of reaction, computed (gas phase, 298.15 K, from a machine-learned potential, ±0.6 kcal/mol)**

reaction: reaction enthalpy (kcal/mol) | Gibbs energy of reaction (kcal/mol)
O=C1CC(F)CN1Cl + chlorine (ClCl) → O=C1CC(F)(Cl)CN1Cl + hydrogen chloride (Cl): -29.5 | -28.7
O=C1CC(F)CN1Cl + chlorine (ClCl) → O=C1C(Cl)C(F)CN1Cl + hydrogen chloride (Cl): -24.8 | -24.2